**Conformers of O=C=C(Br)COC(F)(F)F, calculated (gas phase, atoms numbered as in the SMILES, hydrogens last, machine-learned potential, ±0.004 eV)**

conformer: shape, relative energy (eV)
1: C2-C3-C5-O6 -104°; C3-C5-O6-C7 -167°; C5-O6-C7-F8 62°, 0.000
2: C2-C3-C5-O6 104°; C3-C5-O6-C7 173°; C5-O6-C7-F8 178°, 0.000
3: C2-C3-C5-O6 105°; C3-C5-O6-C7 -93°; C5-O6-C7-F8 -63°, 0.004